## Bond dissociation enthalpies (computed, isolated molecules, 298.15 K, some bonds left out, from a machine-learned potential, ±2 kJ/mol)

### NC1CCN(N)CC1

{"bond": "N-N", "radicals_formed": "NC1CC[N]CC1 + [NH2]", "bond_dissociation_enthalpy_kj_per_mol": 270}
{"bond": "N-H", "radicals_formed": "[NH]N1CCC(N)CC1 + [H]", "bond_dissociation_enthalpy_kj_per_mol": 340}
{"bond": "C-N", "radicals_formed": "[NH2] + NN1CC[CH]CC1", "bond_dissociation_enthalpy_kj_per_mol": 363}
{"bond": "C-H", "radicals_formed": "N[C]1CCN(N)CC1 + [H]", "bond_dissociation_enthalpy_kj_per_mol": 382}
{"bond": "C-H", "radicals_formed": "NC1C[CH]N(N)CC1 + [H]", "bond_dissociation_enthalpy_kj_per_mol": 389}
{"bond": "N-H", "radicals_formed": "[NH]C1CCN(N)CC1 + [H]", "bond_dissociation_enthalpy_kj_per_mol": 421}
{"bond": "C-H", "radicals_formed": "NC1[CH]CN(N)CC1 + [H]", "bond_dissociation_enthalpy_kj_per_mol": 423}

### NC1CCN(O)CC1

{"bond": "N-O", "radicals_formed": "NC1CC[N]CC1 + [OH]", "bond_dissociation_enthalpy_kj_per_mol": 267}
{"bond": "O-H", "radicals_formed": "NC1CCN([O])CC1 + [H]", "bond_dissociation_enthalpy_kj_per_mol": 313}
{"bond": "C-N", "radicals_formed": "[NH2] + ON1CC[CH]CC1", "bond_dissociation_enthalpy_kj_per_mol": 363}
{"bond": "C-H", "radicals_formed": "N[C]1CCN(O)CC1 + [H]", "bond_dissociation_enthalpy_kj_per_mol": 382}
{"bond": "C-H", "radicals_formed": "NC1C[CH]N(O)CC1 + [H]", "bond_dissociation_enthalpy_kj_per_mol": 398}
{"bond": "C-H", "radicals_formed": "NC1[CH]CN(O)CC1 + [H]", "bond_dissociation_enthalpy_kj_per_mol": 422}
{"bond": "N-H", "radicals_formed": "[NH]C1CCN(O)CC1 + [H]", "bond_dissociation_enthalpy_kj_per_mol": 422}

### NC1CCN([N+](=O)[O-])CC1

{"bond": "N-N", "radicals_formed": "NC1CC[N]CC1 + O=[N+][O-]", "bond_dissociation_enthalpy_kj_per_mol": 204}
{"bond": "C-N", "radicals_formed": "[NH2] + O=[N+]([O-])N1CC[CH]CC1", "bond_dissociation_enthalpy_kj_per_mol": 361}
{"bond": "C-H", "radicals_formed": "N[C]1CCN([N+](=O)[O-])CC1 + [H]", "bond_dissociation_enthalpy_kj_per_mol": 380}
{"bond": "C-H", "radicals_formed": "NC1C[CH]N([N+](=O)[O-])CC1 + [H]", "bond_dissociation_enthalpy_kj_per_mol": 388}
{"bond": "C-H", "radicals_formed": "NC1[CH]CN([N+](=O)[O-])CC1 + [H]", "bond_dissociation_enthalpy_kj_per_mol": 422}
{"bond": "N-H", "radicals_formed": "[NH]C1CCN([N+](=O)[O-])CC1 + [H]", "bond_dissociation_enthalpy_kj_per_mol": 423}

### NC1CCN(c2ccccc2)CC1

{"bond": "C-N", "radicals_formed": "[NH2] + [CH]1CCN(c2ccccc2)CC1", "bond_dissociation_enthalpy_kj_per_mol": 363}
{"bond": "C-H", "radicals_formed": "NC1C[CH]N(c2ccccc2)CC1 + [H]", "bond_dissociation_enthalpy_kj_per_mol": 378}
{"bond": "C-H", "radicals_formed": "N[C]1CCN(c2ccccc2)CC1 + [H]", "bond_dissociation_enthalpy_kj_per_mol": 382}
{"bond": "C-N", "radicals_formed": "NC1CC[N]CC1 + [c]1ccccc1", "bond_dissociation_enthalpy_kj_per_mol": 401}
{"bond": "N-H", "radicals_formed": "[NH]C1CCN(c2ccccc2)CC1 + [H]", "bond_dissociation_enthalpy_kj_per_mol": 421}
{"bond": "C-H", "radicals_formed": "NC1[CH]CN(c2ccccc2)CC1 + [H]", "bond_dissociation_enthalpy_kj_per_mol": 425}
{"bond": "C-H", "radicals_formed": "NC1CCN(c2[c]cccc2)CC1 + [H]", "bond_dissociation_enthalpy_kj_per_mol": 466}
{"bond": "C-H", "radicals_formed": "NC1CCN(c2c[c]ccc2)CC1 + [H]", "bond_dissociation_enthalpy_kj_per_mol": 469}
{"bond": "C-H", "radicals_formed": "NC1CCN(c2cc[c]cc2)CC1 + [H]", "bond_dissociation_enthalpy_kj_per_mol": 475}

### NC1CCNCC1

{"bond": "C-N", "radicals_formed": "[NH2] + [CH]1CCNCC1", "bond_dissociation_enthalpy_kj_per_mol": 361}
{"bond": "C-H", "radicals_formed": "N[C]1CCNCC1 + [H]", "bond_dissociation_enthalpy_kj_per_mol": 380}
{"bond": "C-H", "radicals_formed": "NC1C[CH]NCC1 + [H]", "bond_dissociation_enthalpy_kj_per_mol": 382}
{"bond": "N-H", "radicals_formed": "NC1CC[N]CC1 + [H]", "bond_dissociation_enthalpy_kj_per_mol": 398}
{"bond": "C-H", "radicals_formed": "NC1[CH]CNCC1 + [H]", "bond_dissociation_enthalpy_kj_per_mol": 419}
{"bond": "N-H", "radicals_formed": "[NH]C1CCNCC1 + [H]", "bond_dissociation_enthalpy_kj_per_mol": 420}

### NCC1CCN(Br)CC1

{"bond": "Br-N", "radicals_formed": "NCC1CC[N]CC1 + [Br]", "bond_dissociation_enthalpy_kj_per_mol": 206}
{"bond": "C-C", "radicals_formed": "[CH2]N + BrN1CC[CH]CC1", "bond_dissociation_enthalpy_kj_per_mol": 344}
{"bond": "C-N", "radicals_formed": "[NH2] + [CH2]C1CCN(Br)CC1", "bond_dissociation_enthalpy_kj_per_mol": 359}
{"bond": "C-H", "radicals_formed": "N[CH]C1CCN(Br)CC1 + [H]", "bond_dissociation_enthalpy_kj_per_mol": 386}
{"bond": "C-H", "radicals_formed": "NC[C]1CCN(Br)CC1 + [H]", "bond_dissociation_enthalpy_kj_per_mol": 409}
{"bond": "N-H", "radicals_formed": "[NH]CC1CCN(Br)CC1 + [H]", "bond_dissociation_enthalpy_kj_per_mol": 416}
{"bond": "C-H", "radicals_formed": "NCC1[CH]CN(Br)CC1 + [H]", "bond_dissociation_enthalpy_kj_per_mol": 419}